# Reaction energies, computed (isolated molecules, 298.15 K, machine-learned potential, ±0.03 eV)

{"reaction": "NCc1csc(C(=O)O)n1 + C ⇌ CN + Cc1csc(C(=O)O)n1", "type": "exchange of groups with methane", "delta_h_ev": 0.160}
{"reaction": "NCc1csc(C(=O)O)n1 + CN ⇌ CNC(=O)c1nc(CN)cs1 + O", "type": "condensation of the acid with methylamine", "delta_h_ev": -0.472}
{"reaction": "NCc1csc(CO)n1 ⇌ NCc1csc(C=O)n1 + [H][H]", "type": "loss of hydrogen from the alcohol", "delta_h_ev": 0.725}
{"reaction": "NCc1csc(CO)n1 + C ⇌ CN + Cc1csc(CO)n1", "type": "exchange of groups with methane", "delta_h_ev": 0.177}
{"reaction": "NCc1csc(Cc2ccccc2)n1 + C ⇌ Cc1ccccc1 + Cc1nc(CN)cs1", "type": "exchange of groups with methane", "delta_h_ev": 0.108}
{"reaction": "NCc1csc(Cc2ccccc2)n1 + ClCl ⇌ NC(Cl)c1csc(Cc2ccccc2)n1 + Cl", "type": "chlorination of a saturated carbon", "delta_h_ev": -1.482}